## Isomers (calculated, gas phase, 298.15 K)

### C10H10BrNO2 (±0.01 eV)

isomer: relative enthalpy (eV)
COc1ccc([C@@H]2NC(=O)[C@H]2Br)cc1: 0.000
COc1ccc([C@@H]2NC(=O)[C@@H]2Br)cc1: 0.036

### C10H11NO (±0.02 eV)

O=C1C[C@@H](c2ccccc2)CN1: 0.000
O=C1CCCN1c1ccccc1: 0.076
C=C/C=C(\CC#N)C(=O)C1CC1: 2.593

### C8H8F3NO (±0.01 eV)

NC(=O)[C@H]1C=C[C@@H](C(F)(F)F)C=C1: 0.000
NC(=O)[C@H]1C=C[C@H](C(F)(F)F)C=C1: 0.055

### C9H10FNO (±0.01 eV)

CO[C@@H]1N[C@H]1c1ccc(F)cc1: 0.000
CO[C@@H]1N[C@@H]1c1ccc(F)cc1: 0.010